# Proton affinities of C=CC=CC=CN(C)C (computed, isolated molecules, 298.15 K, ±0.5 kcal/mol)

ion formed: atom; proton affinity (kcal/mol)
- C=CC=CC=C[NH+](C)C: N; 222.0